# Enthalpies of homolysis of CC(=O)OC1CCOC1=O (calculated, isolated molecules, 298.15 K, machine-learned potential, ±0.5 kcal/mol)

bond	radicals formed	enthalpy of homolysis (kcal/mol)
C-C	methyl radical, [CH3] + O=[C]OC1CCOC1=O	96.2
C-O	acetyl radical, C[C]=O + [O]C1CCOC1=O	99.4
C-O	CC([O])=O + O=C1[CH]CCO1	81.2
C-H	[CH2]C(=O)OC1CCOC1=O + hydrogen atom, [H]	98.6
C-H	CC(=O)O[C]1CCOC1=O + hydrogen atom, [H]	93.3
C-H	CC(=O)OC1[CH]COC1=O + hydrogen atom, [H]	99.0
C-H	CC(=O)OC1C[CH]OC1=O + hydrogen atom, [H]	97.7